## Computed conformers (isolated molecules, atoms numbered as in the SMILES, hydrogens last, machine-learned potential, ±0.1 kcal/mol)

### [N-]=[N+]=NCCCO

conformer: shape | energy above the lowest (kcal/mol)
1: N2-N3-C4-C5 179°; N3-C4-C5-C6 58°; C4-C5-C6-O7 -78°; C5-C6-O7-H14 51°; hydrogen bond O7-H···N3 2.10 Å | 0.00
2: N2-N3-C4-C5 174°; N3-C4-C5-C6 -64°; C4-C5-C6-O7 -63°; C5-C6-O7-H14 173° | 0.07
3: N2-N3-C4-C5 174°; N3-C4-C5-C6 55°; C4-C5-C6-O7 56°; C5-C6-O7-H14 -89° | 0.75
4: N2-N3-C4-C5 -71°; N3-C4-C5-C6 -179°; C4-C5-C6-O7 -63°; C5-C6-O7-H14 -178° | 0.81
5: N2-N3-C4-C5 175°; N3-C4-C5-C6 176°; C4-C5-C6-O7 60°; C5-C6-O7-H14 177° | 0.90

### [N-]=[N+]=NCCc1ccccc1

1: N2-N3-C4-C5 -91°; N3-C4-C5-C6 64°; C4-C5-C6-C7 -94° | 0.00
2: N2-N3-C4-C5 -69°; N3-C4-C5-C6 -179°; C4-C5-C6-C7 -95° | 0.39
3: N2-N3-C4-C5 179°; N3-C4-C5-C6 180°; C4-C5-C6-C7 -89° | 0.66
4: N2-N3-C4-C5 -163°; N3-C4-C5-C6 68°; C4-C5-C6-C7 89° | 0.87

### [N-]=[N+]=NCCl

1: N2-N3-C4-Cl5 -65° | 0.00
2: N2-N3-C4-Cl5 179° | 3.87

### [N-]=[N+]=NCN

1: N2-N3-C4-N5 -180°; N3-C4-N5-H8 60° | 0.00
2: N2-N3-C4-N5 -54°; N3-C4-N5-H8 -79° | 0.95
3: N2-N3-C4-N5 -164°; N3-C4-N5-H8 -166° | 3.44

### [N-]=[N+]=NCc1ccc(Cl)cc1

1: N2-N3-C4-C5 -56°; N3-C4-C5-C6 -71° | 0.00
2: N2-N3-C4-C5 172°; N3-C4-C5-C6 -22° | 1.03
3: N2-N3-C4-C5 -180°; N3-C4-C5-C6 -90° | 1.35

### [N-]=[N+]=NCc1ccc(F)cc1

1: N2-N3-C4-C5 -55°; N3-C4-C5-C6 106° | 0.00
2: N2-N3-C4-C5 170°; N3-C4-C5-C6 129° | 1.23
3: N2-N3-C4-C5 179°; N3-C4-C5-C6 -90° | 1.36